# Electron affinities of radicals, calculated (gas phase, 298.15 K, ±2 kJ/mol)

{"radical": "c1ccc2c(OC3CCC4[N]CCCCCC43)cccc2c1", "anion": "c1ccc2c(OC3CCC4[N-]CCCCCC43)cccc2c1", "electron_affinity_kj_per_mol": 100}
{"radical": "c1ccc2c(c1)CC[N]2", "anion": "c1ccc2c(c1)CC[N-]2", "electron_affinity_kj_per_mol": 131}
{"radical": "c1ccc2c(c1)C[N]2", "anion": "c1ccc2c(c1)C[N-]2", "electron_affinity_kj_per_mol": 151}